# Computed conformers (gas phase, atoms numbered as in the SMILES, hydrogens last, machine-learned potential, ±0.1 kcal/mol)

## OCC[C@H](O)/C=C\Br

conformer: shape | ΔE (kcal/mol)
1: H9-O1-C2-C3 -174°; O1-C2-C3-C4 60°; C2-C3-C4-O5 -73°; C3-C4-O5-H15 46°; C3-C4-C6-C7 -82°; hydrogen bond O5-H···O1 1.96 Å | 0.00
2: H9-O1-C2-C3 -50°; O1-C2-C3-C4 75°; C2-C3-C4-O5 -58°; C3-C4-O5-H15 176°; C3-C4-C6-C7 -117°; hydrogen bond O1-H···O5 2.01 Å | 0.33
3: H9-O1-C2-C3 178°; O1-C2-C3-C4 -56°; C2-C3-C4-O5 74°; C3-C4-O5-H15 -45°; C3-C4-C6-C7 -83°; hydrogen bond O5-H···O1 1.98 Å | 0.76
4: H9-O1-C2-C3 -83°; O1-C2-C3-C4 64°; C2-C3-C4-O5 -175°; C3-C4-O5-H15 174°; C3-C4-C6-C7 -108° | 1.25
5: H9-O1-C2-C3 173°; O1-C2-C3-C4 -64°; C2-C3-C4-O5 -63°; C3-C4-O5-H15 174°; C3-C4-C6-C7 -119° | 1.72

## NC[C@H]1CCN(C(F)F)C[C@@H]1C(=O)O

1: H15-N1-C2-C3 60°; N1-C2-C3-C4 -80°; C5-N6-C7-F8 -72°; C10-C11-C12-O13 -20°; C11-C12-O14-H28 7°; C2 on C3 equatorial; C7 on N6 equatorial; C12 on C11 equatorial; hydrogen bond O14-H···N1 1.86 Å | 0.00
2: H15-N1-C2-C3 -84°; N1-C2-C3-C4 -66°; C5-N6-C7-F8 -57°; C10-C11-C12-O13 -40°; C11-C12-O14-H28 178°; C2 on C3 equatorial; C7 on N6 equatorial; C12 on C11 equatorial | 0.82
3: H15-N1-C2-C3 -171°; N1-C2-C3-C4 66°; C5-N6-C7-F8 170°; C10-C11-C12-O13 -87°; C11-C12-O14-H28 -176°; C2 on C3 equatorial; C7 on N6 equatorial; C12 on C11 equatorial | 0.85
4: H15-N1-C2-C3 -79°; N1-C2-C3-C4 58°; C5-N6-C7-F8 170°; C10-C11-C12-O13 -54°; C11-C12-O14-H28 180°; C2 on C3 equatorial; C7 on N6 equatorial; C12 on C11 equatorial | 1.71
5: H15-N1-C2-C3 -47°; N1-C2-C3-C4 177°; C5-N6-C7-F8 61°; C10-C11-C12-O13 -63°; C11-C12-O14-H28 -177°; C2 on C3 equatorial; C7 on N6 equatorial; C12 on C11 equatorial | 1.81

## C=CCC(=S)c1ccc(F)cc1

1: C1-C2-C3-C4 -130°; C2-C3-C4-S5 -91°; C3-C4-C6-C7 -13° | 0.00
2: C1-C2-C3-C4 8°; C2-C3-C4-S5 -99°; C3-C4-C6-C7 -10° | 0.20
3: C1-C2-C3-C4 114°; C2-C3-C4-S5 -112°; C3-C4-C6-C7 -160° | 0.29

## C=CONc1ccn(C(C)(C)[C@H](C)[N+](=O)[O-])c1C#N

1: C1-C2-O3-N4 -172°; C2-O3-N4-C5 114°; O3-N4-C5-C6 -41°; C7-N8-C9-C10 -128°; N8-C9-C12-C13 -49° | 0.00
2: C1-C2-O3-N4 171°; C2-O3-N4-C5 -113°; O3-N4-C5-C6 44°; C7-N8-C9-C10 -7°; N8-C9-C12-C13 -51° | 0.08
3: C1-C2-O3-N4 2°; C2-O3-N4-C5 121°; O3-N4-C5-C6 156°; C7-N8-C9-C10 11°; N8-C9-C12-C13 175° | 0.24
4: C1-C2-O3-N4 -175°; C2-O3-N4-C5 114°; O3-N4-C5-C6 -43°; C7-N8-C9-C10 128°; N8-C9-C12-C13 175° | 0.28
5: C1-C2-O3-N4 -169°; C2-O3-N4-C5 121°; O3-N4-C5-C6 161°; C7-N8-C9-C10 128°; N8-C9-C12-C13 177° | 1.18

## C#CCBCC1CCC1

1: C2-C3-B4-C5 3°; C3-B4-C5-C6 170°; B4-C5-C6-C7 -70° | 0.00
2: C2-C3-B4-C5 -5°; C3-B4-C5-C6 -100°; B4-C5-C6-C7 68° | 0.35
3: C2-C3-B4-C5 -3°; C3-B4-C5-C6 -81°; B4-C5-C6-C7 -174° | 0.49
4: C2-C3-B4-C5 1°; C3-B4-C5-C6 180°; B4-C5-C6-C7 -52° | 1.78
5: C2-C3-B4-C5 -176°; C3-B4-C5-C6 -5°; B4-C5-C6-C7 -71° | 2.47

## O=Cc1ncn[nH]1

1: O1-C2-C3-N4 -180° | 0.00
2: O1-C2-C3-N4 0° | 5.58